# Conformers of CC(=O)c1cccc(CN)c1CN (calculated, isolated molecules, atoms numbered as in the SMILES, hydrogens last, ±0.4 kJ/mol)

conformer	shape	energy above the lowest (kJ/mol)
1	C1-C2-C4-C5 -30°; C7-C8-C9-N10 -106°; C8-C9-N10-H22 63°; C8-C11-C12-N13 -88°; C11-C12-N13-H26 -70°; hydrogen bond N10-H···N13 2.21 Å	0.00
2	C1-C2-C4-C5 -29°; C7-C8-C9-N10 -109°; C8-C9-N10-H22 -177°; C8-C11-C12-N13 -93°; C11-C12-N13-H26 -62°	4.70
3	C1-C2-C4-C5 -30°; C7-C8-C9-N10 -14°; C8-C9-N10-H22 -71°; C8-C11-C12-N13 -86°; C11-C12-N13-H26 -71°	7.47
4	C1-C2-C4-C5 31°; C7-C8-C9-N10 7°; C8-C9-N10-H22 59°; C8-C11-C12-N13 85°; C11-C12-N13-H26 -172°	9.92
5	C1-C2-C4-C5 -30°; C7-C8-C9-N10 82°; C8-C9-N10-H22 176°; C8-C11-C12-N13 -86°; C11-C12-N13-H26 175°	11.42